**Calculated reaction enthalpies from bond strengths (isolated molecules, 298.15 K, bond dissociation enthalpies in kcal/mol, machine-learned potential, ±0.4 kcal/mol)**

BrC1C=C1 + OO → O + OC1=CC1Br: ΔH -66.1 kcal/mol
  broken: H-C in BrC1C=C1 110.5, O-O in OO 50.1
  formed: H-O in O 118.6, C-O in OC1=CC1Br 108.1